**Computed reaction energies (isolated molecules, 298.15 K, ±0.6 kcal/mol)**

| reaction | ΔH (kcal/mol) | ΔG (kcal/mol) |
| --- | --- | --- |
| CNc1nnncc1Cl + Cl (hydrogen chloride) ⇌ CNc1ccnnn1 + ClCl (chlorine) | 29.0 | 28.5 |
| ClCNc1ccnnn1 + Cl (hydrogen chloride) ⇌ CNc1ccnnn1 + ClCl (chlorine) | 29.3 | 28.3 |
| ClCNc1ccno1 + Cl (hydrogen chloride) ⇌ CNc1ccno1 + ClCl (chlorine) | 30.5 | 30.0 |
| CNc1oncc1[N+](=O)[O-] + O (water) ⇌ CNc1ccno1 + O[N+](=O)[O-] (nitric acid) | 32.2 | 31.2 |
| CNc1sncc1Cl + Cl (hydrogen chloride) ⇌ CNc1ccns1 + ClCl (chlorine) | 28.4 | 28.1 |
| CNc1cc([N+](=O)[O-])ns1 + O (water) ⇌ CNc1ccns1 + O[N+](=O)[O-] (nitric acid) | 27.6 | 26.4 |
| CNc1ccoc1Cl + Cl (hydrogen chloride) ⇌ CNc1ccoc1 + ClCl (chlorine) | 26.3 | 26.3 |
| CNc1coc([N+](=O)[O-])c1 + O (water) ⇌ CNc1ccoc1 + O[N+](=O)[O-] (nitric acid) | 26.3 | 25.1 |
| CNc1cscc1Cl + Cl (hydrogen chloride) ⇌ CNc1ccsc1 + ClCl (chlorine) | 29.2 | 28.8 |
| CNc1csc(Cl)c1 + Cl (hydrogen chloride) ⇌ CNc1ccsc1 + ClCl (chlorine) | 25.6 | 25.3 |
| ClCNc1ccsn1 + Cl (hydrogen chloride) ⇌ CNc1ccsn1 + ClCl (chlorine) | 31.2 | 30.6 |
| CNc1nscc1[N+](=O)[O-] + O (water) ⇌ CNc1ccsn1 + O[N+](=O)[O-] (nitric acid) | 30.5 | 29.6 |